Electron affinities of radicals, calculated (gas phase, 298.15 K, from a machine-learned potential, ±2 kJ/mol)

radical	anion	electron affinity (kJ/mol)
CC(C)c1cccc(C[CH]S(C)(=O)=O)c1	CC(C)c1cccc(C[CH-]S(C)(=O)=O)c1	202.2
[CH2]S(=O)(=O)CCc1cccc(C(C)C)c1	[CH2-]S(=O)(=O)CCc1cccc(C(C)C)c1	219.1
CCCCc1cccc(C([O])=O)c1	CCCCc1cccc(C(=O)[O-])c1	346.2
CCCCc1cccc(C([NH])=O)c1	CCCCc1cccc(C([NH-])=O)c1	292.7
CCCCc1cccc([N]C(C)=O)c1	CCCCc1cccc([N-]C(C)=O)c1	256.4
[CH2]C(=O)Nc1cccc(CCCC)c1	[CH2-]C(=O)Nc1cccc(CCCC)c1	187.4
CCCCc1cccc([O])c1	CCCCc1cccc([O-])c1	219.1